**Geometry and vibrations (calculated, isolated molecules, Å, at the energy minimum)**

**C=CCOC/C=C\CC#N, C8H11NO**

Vibrational wavenumbers, cm⁻¹: 24, 57, 68, 117, 136, 187, 231, 289, 329, 358, 393, 461, 472, 538, 604, 652, 730, 916, 932, 938, 953, 965, 974, 992, 1010, 1026, 1039, 1107, 1144, 1183, 1240, 1272, 1296, 1312, 1318, 1329, 1375, 1392, 1443, 1465, 1467, 1500, 1507, 1690, 1716, 2296, 3019, 3040, 3060, 3096, 3099, 3122, 3140, 3158, 3158, 3178, 3234
Zero-point energy: 459.0 kJ/mol
Entropy at 298.15 K (vibrations below 60 cm^-1 counted as 60): 432.9 J/(mol K)
Rotational constants (GHz): 1.633, 1.006, 0.696

21
C=CCOC/C=C\CC#N C8H11NO
H -0.250 -1.038 -2.054
O 1.943 1.014 0.408
C 0.681 -1.502 -1.754
H -0.996 -1.163 0.739
H 2.285 1.211 -1.550
C 1.016 0.555 1.379
H 0.829 -0.514 1.253
H -2.300 1.624 1.083
C -1.482 0.915 1.086
C -0.250 1.356 1.347
N -3.087 -0.653 -1.532
H 2.584 -1.275 -0.891
H -2.534 -0.898 1.552
C 1.656 -0.795 -1.182
C 1.573 0.677 -0.923
H 0.568 1.044 -1.156
H 1.514 0.695 2.338
C -2.559 -0.600 -0.505
H -0.122 2.415 1.536
C -1.865 -0.509 0.783
H 0.795 -2.557 -1.958

**C=CCOC/C=C\CCl, C7H11ClO**

Vibrational wavenumbers, cm⁻¹: 38, 51, 77, 111, 201, 218, 244, 254, 312, 399, 442, 567, 582, 670, 726, 795, 868, 921, 943, 957, 981, 1002, 1014, 1042, 1047, 1064, 1127, 1176, 1206, 1273, 1283, 1292, 1316, 1324, 1406, 1431, 1438, 1454, 1491, 1504, 1517, 1699, 1714, 2979, 2988, 3023, 3068, 3100, 3141, 3158, 3166, 3171, 3197, 3255
Zero-point energy: 439.2 kJ/mol
Entropy at 298.15 K (vibrations below 60 cm^-1 counted as 60): 422.4 J/(mol K)
Rotational constants (GHz): 1.457, 1.123, 0.717

20
C=CCOC/C=C\CCl C7H11ClO
C 0.165 1.267 -1.724
C 0.516 -1.949 2.031
Cl -1.715 1.827 1.492
C 0.824 -0.083 -1.662
H 1.883 0.025 -1.904
H -1.270 -0.482 -0.201
H 0.005 1.615 -2.739
C -0.085 1.877 0.727
H 1.479 -1.564 1.732
H -0.774 -2.025 -0.900
C -0.512 -1.272 -0.146
H 0.382 -0.715 -2.442
C -0.533 -1.880 1.216
O 0.772 -0.750 -0.424
H 0.413 0.951 0.983
H 0.426 -2.398 3.009
H -0.686 3.024 -1.025
C -0.220 2.088 -0.742
H -1.494 -2.272 1.527
H 0.425 2.716 1.192

**C=CCOC/C=C/CN, C7H13NO**

Vibrational wavenumbers, cm⁻¹: 24, 43, 81, 125, 171, 190, 200, 227, 280, 347, 429, 462, 522, 566, 610, 817, 859, 904, 930, 944, 976, 999, 1010, 1014, 1036, 1046, 1099, 1116, 1156, 1166, 1193, 1265, 1271, 1305, 1320, 1323, 1347, 1397, 1423, 1429, 1453, 1498, 1511, 1512, 1658, 1700, 1726, 2969, 2996, 3002, 3007, 3062, 3091, 3143, 3148, 3155, 3168, 3256, 3504, 3594
Zero-point energy: 507.1 kJ/mol
Entropy at 298.15 K (vibrations below 60 cm^-1 counted as 60): 429.6 J/(mol K)
Rotational constants (GHz): 3.141, 0.636, 0.564

22
C=CCOC/C=C/CN C7H13NO
C 2.181 -0.629 3.185
H 2.242 -0.857 -0.020
H 0.358 -1.954 -0.902
H -1.846 -0.256 0.441
C -1.181 -0.577 -0.355
C -0.248 -1.699 -0.025
H -0.540 -0.272 -2.327
O 0.588 -1.396 1.081
H -0.848 2.683 -1.547
C 1.584 -0.454 0.762
C 2.388 -0.119 1.974
H 1.390 -1.344 3.356
H 1.136 0.461 0.355
H -2.800 0.851 -2.705
C -1.225 0.030 -1.541
H 3.184 0.597 1.811
H 2.800 -0.339 4.020
H -2.806 1.345 -1.015
H -2.005 3.051 -2.627
C -2.157 1.150 -1.875
N -1.387 2.313 -2.319
H -0.805 -2.585 0.275